**Conformers of N#CC(=O)[C@H]1CC[C@H]2[C@H](CCC[C@@H]2NC[C@H]2CCCN2)[C@@H]1S (calculated, gas phase, atoms numbered as in the SMILES, hydrogens last, ±0.4 kJ/mol)**

conformer: shape | relative energy (kJ/mol)
- 1: C2-C3-C5-C6 75°; C12-C13-N14-C15 69°; C13-N14-C15-C16 172°; N14-C15-C16-C17 69°; C9-C21-S22-H49 158°; C3 on C5 equatorial; C13 on C8 equatorial; C10 on C9 axial; S22 on C21 equatorial; C7 on C8 axial; C21 on C9 equatorial; N14 on C13 axial | 0.0
- 2: C2-C3-C5-C6 62°; C12-C13-N14-C15 68°; C13-N14-C15-C16 171°; N14-C15-C16-C17 -170°; C9-C21-S22-H49 161° | 19.3
- 3: C2-C3-C5-C6 -52°; C12-C13-N14-C15 67°; C13-N14-C15-C16 170°; N14-C15-C16-C17 -170°; C9-C21-S22-H49 -176° | 23.9
- 4: C2-C3-C5-C6 58°; C12-C13-N14-C15 65°; C13-N14-C15-C16 180°; N14-C15-C16-C17 -57°; C9-C21-S22-H49 95° | 29.5
- 5: C2-C3-C5-C6 -68°; C12-C13-N14-C15 163°; C13-N14-C15-C16 168°; N14-C15-C16-C17 -70°; C9-C21-S22-H49 76° | 34.4